Calculated conformers (gas phase, atoms numbered as in the SMILES, hydrogens last, ±0.4 kJ/mol):

**N#Cc1ccc([SiH2]CN)cc1**

conformer: shape | energy above the lowest (kJ/mol)
1: C5-C6-Si7-C8 42°; C6-Si7-C8-N9 -71°; Si7-C8-N9-H18 -67° | 0.00
2: C5-C6-Si7-C8 82°; C6-Si7-C8-N9 -52°; Si7-C8-N9-H18 67° | 1.06
3: C5-C6-Si7-C8 -90°; C6-Si7-C8-N9 175°; Si7-C8-N9-H18 -66° | 4.75
4: C5-C6-Si7-C8 -74°; C6-Si7-C8-N9 -58°; Si7-C8-N9-H18 57° | 6.60

**CC(C)CC(=O)NCN**

1: C1-C2-C4-C5 174°; C2-C4-C5-O6 -47°; C4-C5-N7-C8 178°; C5-N7-C8-N9 -67°; N7-C8-N9-H22 -57° | 0.00
2: C1-C2-C4-C5 -64°; C2-C4-C5-O6 -56°; C4-C5-N7-C8 180°; C5-N7-C8-N9 -69°; N7-C8-N9-H22 -57° | 0.08
3: C1-C2-C4-C5 171°; C2-C4-C5-O6 -42°; C4-C5-N7-C8 -176°; C5-N7-C8-N9 74°; N7-C8-N9-H22 171° | 4.82
4: C1-C2-C4-C5 173°; C2-C4-C5-O6 -48°; C4-C5-N7-C8 172°; C5-N7-C8-N9 -74°; N7-C8-N9-H22 73° | 4.90

**C=C[C@H](OC/C=C\O)SC**

1: C1-C2-C3-O4 14°; C2-C3-O4-C5 82°; C3-O4-C5-C6 -179°; O4-C5-C6-C7 1°; C6-C7-O8-H19 0°; hydrogen bond O8-H···O4 1.84 Å | 0.00
2: C1-C2-C3-O4 11°; C2-C3-O4-C5 82°; C3-O4-C5-C6 -166°; O4-C5-C6-C7 14°; C6-C7-O8-H19 -5°; hydrogen bond O8-H···O4 1.82 Å | 1.57
3: C1-C2-C3-O4 137°; C2-C3-O4-C5 -57°; C3-O4-C5-C6 -137°; O4-C5-C6-C7 91°; C6-C7-O8-H19 -11° | 2.11
4: C1-C2-C3-O4 -14°; C2-C3-O4-C5 -65°; C3-O4-C5-C6 -125°; O4-C5-C6-C7 102°; C6-C7-O8-H19 -15° | 2.62
5: C1-C2-C3-O4 -111°; C2-C3-O4-C5 -55°; C3-O4-C5-C6 -161°; O4-C5-C6-C7 6°; C6-C7-O8-H19 -3°; hydrogen bond O8-H···O4 1.83 Å | 2.81